# Calculated conformers of COC(=O)c1cc(CN)c(SC)o1 (isolated molecules, atoms numbered as in the SMILES, hydrogens last, ±0.1 kcal/mol)

conformer: shape | ΔE (kcal/mol)
- 1: C1-O2-C3-O4 0°; O2-C3-C5-C6 -4°; C6-C7-C8-N9 -45°; C7-C8-N9-H20 176°; C7-C10-S11-C12 -132° | 0.00
- 2: C1-O2-C3-O4 0°; O2-C3-C5-C6 -177°; C6-C7-C8-N9 45°; C7-C8-N9-H20 -176°; C7-C10-S11-C12 129° | 0.12
- 3: C1-O2-C3-O4 1°; O2-C3-C5-C6 -178°; C6-C7-C8-N9 67°; C7-C8-N9-H20 -60°; C7-C10-S11-C12 118° | 0.48
- 4: C1-O2-C3-O4 0°; O2-C3-C5-C6 -3°; C6-C7-C8-N9 -83°; C7-C8-N9-H20 56°; C7-C10-S11-C12 -126° | 0.70